## Vibrations of C[C@@H]1C[C@H](C(C)(C)C)[C@@H](S(C)(=O)=O)[C@@H]1Cl, C11H21ClO2S (calculated, isolated molecules, harmonic)

Vibrational wavenumbers, cm⁻¹: 49, 66, 71, 107, 134, 144, 185, 193, 201, 223, 236, 251, 252, 262, 276, 281, 300, 326, 340, 361, 380, 393, 460, 494, 509, 513, 539, 565, 649, 729, 758, 801, 838, 875, 894, 943, 947, 951, 953, 961, 970, 978, 992, 1029, 1039, 1049, 1087, 1091, 1146, 1150, 1180, 1205, 1207, 1232, 1248, 1264, 1284, 1289, 1292, 1313, 1351, 1354, 1357, 1369, 1383, 1399, 1404, 1413, 1420, 1438, 1461, 1463, 1481, 1487, 1488, 1500, 1504, 1507, 1514, 1516, 1520, 3026, 3028, 3032, 3036, 3040, 3041, 3056, 3061, 3098, 3101, 3102, 3106, 3109, 3112, 3114, 3119, 3121, 3122, 3125, 3167, 3174
Zero-point energy: 195.4 kcal/mol
Entropy at 298.15 K (vibrations below 60 cm^-1 counted as 60): 543.4 J/(mol K)
Rotational constants (GHz): 0.510, 0.489, 0.342